Conformers, calculated (gas phase, atoms numbered as in the SMILES, hydrogens last, machine-learned potential, ±0.4 kJ/mol):

**CN(c1cccnn1)[C@H]1SCCC[C@@H]2CC[C@@]21NN**

| conformer | shape | energy above the lowest (kJ/mol) |
| --- | --- | --- |
| 1 | C1-N2-C3-C4 -7°; C1-N2-C9-S10 -59°; C16-C17-N18-N19 59°; C17-N18-N19-H39 -149° | 0.0 |
| 2 | C1-N2-C3-C4 166°; C1-N2-C9-S10 -87°; C16-C17-N18-N19 56°; C17-N18-N19-H39 35° | 15.3 |
| 3 | C1-N2-C3-C4 176°; C1-N2-C9-S10 -56°; C16-C17-N18-N19 49°; C17-N18-N19-H39 151° | 17.2 |
| 4 | C1-N2-C3-C4 -2°; C1-N2-C9-S10 -66°; C16-C17-N18-N19 -75°; C17-N18-N19-H39 -40°; hydrogen bond N19-H···N8 2.25 Å | 19.0 |
| 5 | C1-N2-C3-C4 -11°; C1-N2-C9-S10 -42°; C16-C17-N18-N19 153°; C17-N18-N19-H39 79° | 24.4 |

**C=C(C)/C=C/C(=C)C#CC**

| conformer | shape | energy above the lowest (kJ/mol) |
| --- | --- | --- |
| 1 | C1-C2-C4-C5 -180°; C4-C5-C6-C7 180° | 0.0 |
| 2 | C1-C2-C4-C5 -34°; C4-C5-C6-C7 180° | 12.9 |
| 3 | C1-C2-C4-C5 -180°; C4-C5-C6-C7 34° | 13.6 |
| 4 | C1-C2-C4-C5 178°; C4-C5-C6-C7 -35° | 13.7 |
| 5 | C1-C2-C4-C5 -35°; C4-C5-C6-C7 -34° | 26.3 |

**C=C(C)/C=C\C(=C)C#CC**

| conformer | shape | energy above the lowest (kJ/mol) |
| --- | --- | --- |
| 1 | C1-C2-C4-C5 57°; C4-C5-C6-C7 -164° | 0.0 |
| 2 | C1-C2-C4-C5 172°; C4-C5-C6-C7 -61° | 0.7 |
| 3 | C1-C2-C4-C5 172°; C4-C5-C6-C7 -59° | 0.7 |
| 4 | C1-C2-C4-C5 -53°; C4-C5-C6-C7 -49° | 5.9 |